Geometry, calculated (gas phase, Å, at the energy minimum):

**Fc1nccc(Cl)n1, C4H2ClFN2**

Rotational constants (GHz): 3.672, 1.269, 0.943

10
Fc1nccc(Cl)n1 C4H2ClFN2
C -0.74 0.90 -0.20
C 1.06 -0.34 0.66
C -0.40 -1.22 -0.78
H 1.94 -0.46 1.27
Cl -1.67 2.34 -0.32
N 0.68 -1.41 -0.05
F -0.79 -2.25 -1.49
H 0.68 1.72 1.20
N -1.15 -0.14 -0.91
C 0.38 0.86 0.63

**N#Cc1ccnc(C#N)n1, C6H2N4**

Rotational constants (GHz): 2.824, 0.965, 0.719

12
N#Cc1ccnc(C#N)n1 C6H2N4
H 0.78 -2.33 -0.09
C 1.59 -0.31 -0.11
N -1.01 0.52 0.07
C 0.05 1.33 0.02
N 1.33 0.99 -0.07
N -0.47 3.88 0.10
C -0.24 2.75 0.06
N -2.69 -2.48 0.13
C -1.83 -1.70 0.09
H 2.63 -0.60 -0.18
C 0.58 -1.27 -0.06
C -0.72 -0.78 0.03

**N#Cc1ccnc(C(=O)O)n1, C6H3N3O2**

Rotational constants (GHz): 2.204, 0.802, 0.588

14
N#Cc1ccnc(C(=O)O)n1 C6H3N3O2
C 1.85 -0.69 1.45
C 0.80 -0.00 0.59
O 2.73 -0.09 2.00
N -0.10 -0.81 0.04
H 0.92 -2.25 1.00
C -1.05 1.14 -0.93
O 1.70 -2.01 1.53
N 0.88 1.32 0.46
C -0.05 1.88 -0.30
H -1.80 1.61 -1.55
C -2.02 -1.08 -1.33
H -0.00 2.96 -0.41
C -1.03 -0.23 -0.72
N -2.83 -1.74 -1.83

**N#Cc1ccnc(C(F)(F)F)n1, C6H2F3N3**

Rotational constants (GHz): 1.852, 0.622, 0.507

14
N#Cc1ccnc(C(F)(F)F)n1 C6H2F3N3
N 0.50 -0.81 0.23
H -1.10 2.63 -0.02
C -0.68 -1.43 -1.80
F -0.09 -2.60 -1.60
H 0.46 2.11 1.90
C 1.68 -0.27 2.22
F -1.99 -1.63 -1.84
C -0.33 -0.42 -0.72
N 2.40 -0.53 3.09
C 0.77 0.11 1.16
N -0.92 0.76 -0.86
F -0.29 -0.98 -2.99
C 0.23 1.39 1.14
C -0.63 1.66 0.08

**N#Cc1ccnc(C(N)=O)n1, C6H4N4O**

Rotational constants (GHz): 2.212, 0.796, 0.585

15
N#Cc1ccnc(C(N)=O)n1 C6H4N4O
N 0.07 0.43 -0.55
C 0.91 -1.58 1.07
H 2.66 -1.68 -0.19
N -2.26 1.64 -0.10
C 1.72 -1.20 0.01
O -2.64 0.33 1.72
H 1.20 -2.38 1.74
C 2.01 0.30 -1.91
H -3.11 2.14 0.03
C 1.24 -0.17 -0.78
C -0.62 -0.02 0.50
H -1.62 1.87 -0.84
N 2.65 0.65 -2.80
N -0.26 -1.00 1.33
C -1.95 0.66 0.78

**N#Cc1ccnc(Cl)n1, C5H2ClN3**

Rotational constants (GHz): 2.902, 0.953, 0.717

11
N#Cc1ccnc(Cl)n1 C5H2ClN3
C 0.46 0.31 0.93
H -0.96 -0.39 2.39
C 1.87 0.98 -0.97
H 1.16 0.75 1.63
C -1.25 -0.74 -0.80
N -1.57 -0.85 0.49
N 2.83 1.50 -1.34
C -0.70 -0.31 1.34
C 0.68 0.35 -0.44
Cl -2.36 -1.42 -1.92
N -0.17 -0.18 -1.32